Calculated positions (Å) and forces (eV/Å, ±0.009), distorted molecules. Atoms in the order of the SMILES, hydrogens last

# CC(=O)O/C=C/C=C\C=C/CF

Energy above the relaxed shape: 5.59 eV

{"atoms": ["C", "C", "O", "O", "C", "C", "C", "C", "C", "C", "C", "F", "H", "H", "H", "H", "H", "H", "H", "H", "H", "H", "H"],
 "positions": [[1.38, -4.28, 2.54], [0.83, -3.93, 1.29], [0.52, -4.51, 0.38], [0.6, -2.43, 1.16], [0.26, -2.0, -0.06], [0.13, -0.7, -0.05], [-0.38, -0.05, -1.08], [-0.54, 1.37, -1.33], [-0.36, 2.39, -0.29], [-0.42, 3.6, -0.57], [-0.88, 4.48, -1.65], [-0.09, 5.34, -1.92], [1.45, -5.44, 2.56], [2.29, -3.86, 2.57], [0.78, -4.08, 3.3], [-0.13, -2.47, -0.74], [0.38, -0.02, 0.83], [-0.77, -0.76, -1.94], [-1.19, 1.54, -2.28], [0.06, 2.14, 0.6], [-0.19, 4.55, 0.18], [-2.0, 4.89, -1.57], [-1.03, 3.86, -2.49]],
 "forces": [[0.21, -5.47, -1.35], [-0.62, 6.97, 1.77], [-1.63, -4.9, -5.58], [1.46, -3.64, 1.92], [3.03, 4.12, 7.7], [1.72, 2.8, 3.86], [-3.19, 4.25, -7.0], [-1.83, -4.02, 0.0], [0.11, -5.31, -2.85], [-0.71, 11.03, 2.1], [-8.79, -7.44, 0.3], [6.83, 7.98, -1.74], [0.23, 1.94, -0.21], [3.38, 1.49, 0.8], [-2.36, 1.58, 3.28], [-3.24, -5.7, -6.52], [0.06, -1.56, -0.84], [0.84, 1.63, 1.43], [1.48, 0.24, 1.74], [1.07, -1.2, 2.76], [0.11, -3.1, -0.46], [2.06, -0.55, 0.84], [-0.21, -1.15, -1.94]]}

# C#C/C=C/C(=O)CC#CC

Energy above the relaxed shape: 0.31 eV

{"atoms": ["C", "C", "C", "C", "C", "O", "C", "C", "C", "C", "H", "H", "H", "H", "H", "H", "H", "H"],
 "positions": [[0.05, -2.36, -3.66], [-0.43, -1.48, -3.01], [-1.01, -0.38, -2.29], [-0.86, -0.26, -0.91], [-1.47, 0.84, -0.25], [-2.09, 1.71, -0.82], [-1.38, 0.92, 1.27], [0.01, 0.66, 1.72], [1.15, 0.59, 2.04], [2.56, 0.41, 2.42], [0.43, -3.15, -4.27], [-1.5, 0.41, -2.85], [-0.37, -1.03, -0.33], [-1.78, 1.84, 1.6], [-1.99, 0.08, 1.65], [3.19, 0.15, 1.63], [2.91, 1.3, 2.9], [2.69, -0.4, 3.18]],
 "forces": [[0.83, -1.79, -1.35], [-1.25, 2.28, 1.49], [0.88, -0.39, 1.57], [0.14, -1.63, -3.05], [-0.77, 1.72, 1.25], [-0.15, 0.16, -0.43], [1.0, -2.01, -0.07], [-2.76, 0.85, -0.67], [2.81, -0.71, 0.63], [-1.11, -0.44, 1.62], [-0.03, 0.19, 0.2], [0.07, -0.28, 0.25], [0.06, 0.11, -0.1], [-0.26, 0.77, 0.31], [-0.03, 0.4, -0.01], [0.66, -0.13, -1.28], [0.29, 0.46, 0.08], [-0.39, 0.45, -0.43]]}

# CS(=O)(=O)c1cccc(-c2cccs2)c1

Energy above the relaxed shape: 0.63 eV

{"atoms": ["C", "S", "O", "O", "C", "C", "C", "C", "C", "C", "C", "C", "C", "S", "C", "H", "H", "H", "H", "H", "H", "H", "H", "H", "H"],
 "positions": [[-3.26, -1.7, 0.87], [-1.97, -2.4, -0.06], [-1.76, -3.78, 0.36], [-2.21, -2.13, -1.48], [-0.52, -1.47, 0.43], [0.21, -1.88, 1.53], [1.24, -1.14, 1.94], [1.59, -0.01, 1.28], [0.88, 0.41, 0.19], [1.3, 1.62, -0.59], [1.07, 1.93, -1.93], [1.55, 3.15, -2.34], [2.2, 3.85, -1.27], [2.14, 2.94, 0.15], [-0.17, -0.36, -0.27], [-3.35, -0.69, 0.62], [-3.07, -1.84, 1.91], [-4.12, -2.27, 0.58], [-0.11, -2.86, 2.05], [1.86, -1.47, 2.84], [2.46, 0.56, 1.61], [0.57, 1.21, -2.58], [1.44, 3.56, -3.31], [2.71, 4.77, -1.35], [-0.78, -0.06, -1.09]],
 "forces": [[0.26, -0.89, 0.09], [1.41, -1.17, -1.82], [-0.42, 1.15, -0.07], [0.06, -0.04, 1.71], [-0.93, -0.69, -0.18], [-2.65, -3.72, 0.68], [2.67, -0.57, 3.12], [1.5, 1.3, 0.45], [0.83, 1.88, -1.84], [-0.25, 0.03, 0.0], [-0.77, -2.14, 0.76], [1.47, 2.02, 1.81], [-1.42, -1.77, -1.95], [0.04, -0.32, 0.36], [-0.8, 0.15, -0.03], [-0.22, 1.4, -0.38], [0.17, -0.1, 0.7], [-0.7, -0.25, -0.18], [0.64, 1.77, -0.83], [-0.94, 0.51, -1.37], [-0.32, -0.12, -0.12], [0.12, 0.37, 0.13], [0.04, 0.19, -0.6], [0.37, 0.82, 0.14], [-0.16, 0.21, -0.58]]}

# CC(=O)CC/C(O)=C/CCl

Energy above the relaxed shape: 1.57 eV

{"atoms": ["C", "C", "O", "C", "C", "C", "O", "C", "C", "Cl", "H", "H", "H", "H", "H", "H", "H", "H", "H", "H", "H"],
 "positions": [[-1.65, -3.07, -0.3], [-1.42, -1.57, -0.25], [-2.16, -0.86, 0.27], [-0.21, -1.08, -0.95], [-0.12, 0.46, -1.13], [0.28, 1.27, 0.2], [-0.63, 1.28, 1.17], [1.52, 1.89, 0.2], [1.89, 2.67, 1.51], [3.11, 1.74, 2.37], [-2.44, -3.31, 0.31], [-1.81, -3.29, -1.39], [-0.71, -3.58, -0.07], [-0.04, -1.56, -1.91], [0.71, -1.32, -0.26], [-1.06, 0.78, -1.54], [0.61, 0.76, -1.86], [-1.33, 0.73, 0.88], [2.15, 1.81, -0.53], [1.06, 2.68, 2.17], [2.26, 3.53, 1.23]],
 "forces": [[1.95, 0.88, -2.53], [3.4, -4.16, -2.62], [-4.17, 4.03, 3.07], [3.17, 0.96, 0.82], [-0.04, 0.34, 1.77], [1.7, -0.59, -3.65], [1.29, 1.22, 1.0], [-5.99, 0.58, 6.95], [-1.99, -6.06, -1.27], [0.86, -0.22, 0.46], [-1.53, -0.77, 1.05], [-0.27, -0.05, 1.04], [-0.16, -0.07, 0.3], [-0.08, -0.23, 0.17], [-1.55, -0.09, -1.22], [-0.46, 0.48, 0.19], [0.47, -0.3, -0.26], [-1.49, -1.03, -0.3], [3.51, -0.44, -4.25], [-0.68, 0.54, 0.18], [2.04, 4.98, -0.89]]}